Computed conformers (isolated molecules, atoms numbered as in the SMILES, hydrogens last, from a machine-learned potential, ±0.1 kcal/mol):

**O=C(OCF)[C@H](O)c1ccccc1**

{"conformer": "1", "shape": "O1-C2-O3-C4 0°; C2-O3-C4-F5 -84°; O1-C2-C6-O7 8°; C2-C6-O7-H17 -3°; C2-C6-C8-C9 -89°; hydrogen bond O7-H···O1 2.05 Å", "energy_above_the_lowest_kcal_per_mol": 0.00}
{"conformer": "2", "shape": "O1-C2-O3-C4 5°; C2-O3-C4-F5 83°; O1-C2-C6-O7 12°; C2-C6-O7-H17 -8°; C2-C6-C8-C9 -87°; hydrogen bond O7-H···O1 2.06 Å", "energy_above_the_lowest_kcal_per_mol": 0.26}
{"conformer": "3", "shape": "O1-C2-O3-C4 3°; C2-O3-C4-F5 180°; O1-C2-C6-O7 12°; C2-C6-O7-H17 -8°; C2-C6-C8-C9 94°; hydrogen bond O7-H···O1 2.05 Å", "energy_above_the_lowest_kcal_per_mol": 1.46}
{"conformer": "4", "shape": "O1-C2-O3-C4 -3°; C2-O3-C4-F5 -83°; O1-C2-C6-O7 -145°; C2-C6-O7-H17 -51°; C2-C6-C8-C9 -50°", "energy_above_the_lowest_kcal_per_mol": 2.28}

**FC(F)(F)O[C@H]1O[C@H]1c1ccccc1**

{"conformer": "1", "shape": "F1-C2-O5-C6 -57°; C2-O5-C6-O7 94°; O7-C8-C9-C10 14°", "energy_above_the_lowest_kcal_per_mol": 0.00}
{"conformer": "2", "shape": "F1-C2-O5-C6 57°; C2-O5-C6-O7 -169°; O7-C8-C9-C10 14°", "energy_above_the_lowest_kcal_per_mol": 0.58}